Conformers, computed (gas phase, atoms numbered as in the SMILES, hydrogens last, ±0.1 kcal/mol):

COC(=O)/C(Cc1cccs1)=N/O

conformer: shape | relative energy (kcal/mol)
1: C1-O2-C3-O4 0°; O2-C3-C5-C6 -174°; C3-C5-C6-C7 85°; C5-C6-C7-C8 -96°; C5-N12-O13-H22 180° | 0.00
2: C1-O2-C3-O4 -1°; O2-C3-C5-C6 -5°; C3-C5-C6-C7 -85°; C5-C6-C7-C8 104°; C5-N12-O13-H22 -180° | 1.88

COC(=O)/C(Cc1cccs1)=N\O

1: C1-O2-C3-O4 -1°; O2-C3-C5-C6 116°; C3-C5-C6-C7 -58°; C5-C6-C7-C8 100°; C5-N12-O13-H22 -180° | 0.00
2: C1-O2-C3-O4 1°; O2-C3-C5-C6 -117°; C3-C5-C6-C7 57°; C5-C6-C7-C8 -95°; C5-N12-O13-H22 179° | 0.00
3: C1-O2-C3-O4 0°; O2-C3-C5-C6 112°; C3-C5-C6-C7 -61°; C5-C6-C7-C8 -81°; C5-N12-O13-H22 -178° | 0.48
4: C1-O2-C3-O4 0°; O2-C3-C5-C6 -60°; C3-C5-C6-C7 -52°; C5-C6-C7-C8 107°; C5-N12-O13-H22 179° | 1.05
5: C1-O2-C3-O4 -2°; O2-C3-C5-C6 -56°; C3-C5-C6-C7 -54°; C5-C6-C7-C8 -75°; C5-N12-O13-H22 -179° | 1.17

COC(=O)/C(Cc1ccncc1)=N/O

1: C1-O2-C3-O4 0°; O2-C3-C5-C6 176°; C3-C5-C6-C7 -87°; C5-C6-C7-C8 87°; C5-N13-O14-H24 179° | 0.00
2: C1-O2-C3-O4 -1°; O2-C3-C5-C6 173°; C3-C5-C6-C7 -86°; C5-C6-C7-C8 -88°; C5-N13-O14-H24 178° | 0.01
3: C1-O2-C3-O4 1°; O2-C3-C5-C6 -176°; C3-C5-C6-C7 90°; C5-C6-C7-C8 96°; C5-N13-O14-H24 -179° | 0.04
4: C1-O2-C3-O4 -1°; O2-C3-C5-C6 -8°; C3-C5-C6-C7 -78°; C5-C6-C7-C8 -61°; C5-N13-O14-H24 178° | 2.01

COC(=O)/C(Cc1ccncc1)=N\O

1: C1-O2-C3-O4 2°; O2-C3-C5-C6 -118°; C3-C5-C6-C7 59°; C5-C6-C7-C8 -101°; C5-N13-O14-H24 178° | 0.00
2: C1-O2-C3-O4 -1°; O2-C3-C5-C6 -52°; C3-C5-C6-C7 -52°; C5-C6-C7-C8 129°; C5-N13-O14-H24 -179° | 1.03
3: C1-O2-C3-O4 0°; O2-C3-C5-C6 -57°; C3-C5-C6-C7 -54°; C5-C6-C7-C8 -58°; C5-N13-O14-H24 -180° | 1.06

COC(=O)C/C(=N/O)N(C)C

1: C1-O2-C3-O4 1°; O2-C3-C5-C6 -170°; C3-C5-C6-N7 -117°; C6-N7-O8-H17 177°; C5-C6-N9-C10 12° | 0.00
2: C1-O2-C3-O4 -2°; O2-C3-C5-C6 -66°; C3-C5-C6-N7 129°; C6-N7-O8-H17 -178°; C5-C6-N9-C10 160° | 1.09
3: C1-O2-C3-O4 0°; O2-C3-C5-C6 169°; C3-C5-C6-N7 -118°; C6-N7-O8-H17 15°; C5-C6-N9-C10 -110° | 1.26
4: C1-O2-C3-O4 0°; O2-C3-C5-C6 -74°; C3-C5-C6-N7 119°; C6-N7-O8-H17 -10°; C5-C6-N9-C10 -37° | 1.93

COC(=O)C/C(=N\O)N(C)C

1: C1-O2-C3-O4 -1°; O2-C3-C5-C6 -156°; C3-C5-C6-N7 80°; C6-N7-O8-H17 -180°; C5-C6-N9-C10 49° | 0.00
2: C1-O2-C3-O4 1°; O2-C3-C5-C6 153°; C3-C5-C6-N7 -78°; C6-N7-O8-H17 179°; C5-C6-N9-C10 -50° | 0.01
3: C1-O2-C3-O4 -3°; O2-C3-C5-C6 -67°; C3-C5-C6-N7 128°; C6-N7-O8-H17 -177°; C5-C6-N9-C10 177° | 0.51
4: C1-O2-C3-O4 -3°; O2-C3-C5-C6 -29°; C3-C5-C6-N7 -72°; C6-N7-O8-H17 -179°; C5-C6-N9-C10 174° | 0.66